# Conformers of CS/C=C(/C1CC1)S(C)(=O)=O, calculated (isolated molecules, atoms numbered as in the SMILES, hydrogens last, ±0.1 kcal/mol)

| conformer | shape | energy above the lowest (kcal/mol) |
| --- | --- | --- |
| 1 | C1-S2-C3-C4 -169°; C3-C4-C5-C6 -21°; C3-C4-S8-C9 89° | 0.00 |
| 2 | C1-S2-C3-C4 -167°; C3-C4-C5-C6 -91°; C3-C4-S8-C9 86° | 0.01 |
| 3 | C1-S2-C3-C4 -167°; C3-C4-C5-C6 24°; C3-C4-S8-C9 75° | 0.64 |
| 4 | C1-S2-C3-C4 178°; C3-C4-C5-C6 44°; C3-C4-S8-C9 127° | 1.02 |